## Computed torsional energies (isolated molecules, the rest relaxed at each angle, atoms numbered as in the SMILES, hydrogens last, ±0.1 kcal/mol)

### N=C/C=C/Br

{"n1_c2_c3_c4_angle_degrees": -150, "torsional_energy_kcal_per_mol": 1.7}
{"n1_c2_c3_c4_angle_degrees": -120, "torsional_energy_kcal_per_mol": 5.6}
{"n1_c2_c3_c4_angle_degrees": -90, "torsional_energy_kcal_per_mol": 7.0}
{"n1_c2_c3_c4_angle_degrees": -60, "torsional_energy_kcal_per_mol": 4.6}
{"n1_c2_c3_c4_angle_degrees": -30, "torsional_energy_kcal_per_mol": 2.5}
{"n1_c2_c3_c4_angle_degrees": 0, "torsional_energy_kcal_per_mol": 2.1}
{"n1_c2_c3_c4_angle_degrees": 30, "torsional_energy_kcal_per_mol": 2.5}
{"n1_c2_c3_c4_angle_degrees": 60, "torsional_energy_kcal_per_mol": 4.6}
{"n1_c2_c3_c4_angle_degrees": 90, "torsional_energy_kcal_per_mol": 7.0}
{"n1_c2_c3_c4_angle_degrees": 120, "torsional_energy_kcal_per_mol": 5.6}
{"n1_c2_c3_c4_angle_degrees": 150, "torsional_energy_kcal_per_mol": 1.7}
{"n1_c2_c3_c4_angle_degrees": 180, "torsional_energy_kcal_per_mol": 0.0}

### C=CCc1cc[nH]n1

{"c1_c2_c3_c4_angle_degrees": -150, "torsional_energy_kcal_per_mol": 1.0}
{"c1_c2_c3_c4_angle_degrees": -120, "torsional_energy_kcal_per_mol": 0.0}
{"c1_c2_c3_c4_angle_degrees": -90, "torsional_energy_kcal_per_mol": 1.1}
{"c1_c2_c3_c4_angle_degrees": -60, "torsional_energy_kcal_per_mol": 2.4}
{"c1_c2_c3_c4_angle_degrees": -30, "torsional_energy_kcal_per_mol": 1.2}
{"c1_c2_c3_c4_angle_degrees": 0, "torsional_energy_kcal_per_mol": 0.4}
{"c1_c2_c3_c4_angle_degrees": 30, "torsional_energy_kcal_per_mol": 1.2}
{"c1_c2_c3_c4_angle_degrees": 60, "torsional_energy_kcal_per_mol": 2.4}
{"c1_c2_c3_c4_angle_degrees": 90, "torsional_energy_kcal_per_mol": 1.1}
{"c1_c2_c3_c4_angle_degrees": 120, "torsional_energy_kcal_per_mol": 0.0}
{"c1_c2_c3_c4_angle_degrees": 150, "torsional_energy_kcal_per_mol": 1.0}
{"c1_c2_c3_c4_angle_degrees": 180, "torsional_energy_kcal_per_mol": 2.4}

### C[S@@](=O)C1CC1

{"c1_s2_c4_c5_angle_degrees": -150, "torsional_energy_kcal_per_mol": 0.0}
{"c1_s2_c4_c5_angle_degrees": -120, "torsional_energy_kcal_per_mol": 1.8}
{"c1_s2_c4_c5_angle_degrees": -90, "torsional_energy_kcal_per_mol": 4.4}
{"c1_s2_c4_c5_angle_degrees": -60, "torsional_energy_kcal_per_mol": 4.1}
{"c1_s2_c4_c5_angle_degrees": -30, "torsional_energy_kcal_per_mol": 4.3}
{"c1_s2_c4_c5_angle_degrees": 0, "torsional_energy_kcal_per_mol": 5.2}
{"c1_s2_c4_c5_angle_degrees": 30, "torsional_energy_kcal_per_mol": 6.1}
{"c1_s2_c4_c5_angle_degrees": 60, "torsional_energy_kcal_per_mol": 3.1}
{"c1_s2_c4_c5_angle_degrees": 90, "torsional_energy_kcal_per_mol": 1.1}
{"c1_s2_c4_c5_angle_degrees": 120, "torsional_energy_kcal_per_mol": 2.4}
{"c1_s2_c4_c5_angle_degrees": 150, "torsional_energy_kcal_per_mol": 3.9}
{"c1_s2_c4_c5_angle_degrees": 180, "torsional_energy_kcal_per_mol": 1.9}

### CS(=O)(=O)CCBr

{"s2_c5_c6_br7_angle_degrees": -150, "torsional_energy_kcal_per_mol": 1.4}
{"s2_c5_c6_br7_angle_degrees": -120, "torsional_energy_kcal_per_mol": 2.1}
{"s2_c5_c6_br7_angle_degrees": -90, "torsional_energy_kcal_per_mol": 0.1}
{"s2_c5_c6_br7_angle_degrees": -60, "torsional_energy_kcal_per_mol": 1.1}
{"s2_c5_c6_br7_angle_degrees": -30, "torsional_energy_kcal_per_mol": 5.4}
{"s2_c5_c6_br7_angle_degrees": 0, "torsional_energy_kcal_per_mol": 7.8}
{"s2_c5_c6_br7_angle_degrees": 30, "torsional_energy_kcal_per_mol": 5.4}
{"s2_c5_c6_br7_angle_degrees": 60, "torsional_energy_kcal_per_mol": 1.1}
{"s2_c5_c6_br7_angle_degrees": 90, "torsional_energy_kcal_per_mol": 0.1}
{"s2_c5_c6_br7_angle_degrees": 120, "torsional_energy_kcal_per_mol": 2.1}
{"s2_c5_c6_br7_angle_degrees": 150, "torsional_energy_kcal_per_mol": 1.4}
{"s2_c5_c6_br7_angle_degrees": 180, "torsional_energy_kcal_per_mol": 0.1}